Isomers (calculated, gas phase, 298.15 K)

C13H13N (±0.01 eV):

isomer: ΔH relative to the lowest isomer listed (eV)
C#C/C=C(\c1ccc(N)cc1)C1CC1: 0.006
C#C/C=C(/c1ccc(N)cc1)C1CC1: 0.000

C6H14O3 (±0.018 eV):

COCC(C)(OC)OC: 1.559
COC(CCCO)OC: 1.264
COCC[C@H](O)CCO: 0.948
CC[C@H](O)[C@H](O)COC: 0.836
CCC[C@H](O)[C@@H](O)CO: 0.412
CC[C@H](O)[C@H](O)CCO: 0.399
CC(C)[C@H](O)[C@@H](O)CO: 0.372
CCC(O)(O)CCCO: 0.000

C11H16N2OS (±0.03 eV):

CN(/C=C/[S@](C)=O)Cc1ccc(N)cc1: 0.894
CN(C)COC(=S)Cc1ccc(N)cc1: 0.066
CO/C(Cc1ccc(N)cc1)=N/CSC: 0.000

C15H25NO2S2 (±0.013 eV):

CN(C)[C@H]1C[C@@H]1OC(=O)[C@]12CCS[C@@H]1CCCCCS2: 0.102
CN(C)[C@H]1C[C@H]1OC(=O)[C@@]12CCS[C@@H]1CCCCCS2: 0.040
CN(C)[C@H]1C[C@H]1OC(=O)[C@]12CCS[C@H]1CCCCCS2: 0.027
CN(C)[C@H]1C[C@@H]1OC(=O)[C@]12CCS[C@H]1CCCCCS2: 0.000

C6H8O2 (±0.008 eV):

C=CC/C=C\C(=O)O: 0.074
C=CC/C=C/C(=O)O: 0.000

C16H20N2O2S2 (±0.04 eV):

CS(=O)(=O)c1cc(/C=N/[C@H]2CC[C@@H]3CC[C@@H]32)c2c(c1)SCN2: 1.196
COC(=O)[C@](Cc1cccc(CN)c1)(Cc1nccs1)SC: 0.000